Calculated bonds broken and formed (isolated molecules, 298.15 K, bond dissociation enthalpies in kJ/mol, machine-learned potential, ±2 kJ/mol)

CC1CC1CCO + chloromethane, CCl -> methane, C + CC1C(Cl)C1CCO; broken H-C in CC1CC1CCO 458.2, C-Cl in chloromethane, CCl 349.7; formed H-C in methane, C 438.0, C-Cl in CC1C(Cl)C1CCO 386.1; ΔH 807.9 - 824.1 = -16.2 kJ/mol

CCC1CC1CN + hydrogen peroxide, OO -> CCC1CC1O + NCO; broken C-C in CCC1CC1CN 384.2, O-O in hydrogen peroxide, OO 209.5; formed C-O in CCC1CC1O 429.5, C-O in NCO 386.6; ΔH 593.7 - 816.1 = -222.4 kJ/mol

CN(C)C1CC1Br + chloromethane, CCl -> methane, C + CN(CCl)C1CC1Br; broken H-C in CN(C)C1CC1Br 390.8, C-Cl in chloromethane, CCl 349.7; formed H-C in methane, C 438.0, C-Cl in CN(CCl)C1CC1Br 341.7; ΔH 740.5 - 779.7 = -39.2 kJ/mol

CN(C)C1CC1N + bromine, BrBr -> CN(C)C1CC1Br + NBr; broken C-N in CN(C)C1CC1N 402.4, Br-Br in bromine, BrBr 192.5; formed C-Br in CN(C)C1CC1Br 328.4, N-Br in NBr 217.8; ΔH 594.9 - 546.2 = 48.7 kJ/mol

COC(=O)C1CC1C(F)(F)F + hydrogen fluoride, F -> FC1CC1C(F)(F)F + methyl formate, COC=O; broken C-C in COC(=O)C1CC1C(F)(F)F 438.2, F-H in hydrogen fluoride, F 570.3; formed C-F in FC1CC1C(F)(F)F 498.2, C-H in methyl formate, COC=O 415.9; ΔH 1008.5 - 914.1 = 94.4 kJ/mol